Calculated bond lengths and angles (isolated molecules, atoms numbered as in the SMILES, hydrogens last):

COC(=O)[C@@]1(F)[C@H](F)O[C@@H](NN)[C@@]2(C(F)(F)F)OCNC[C@@H]12

bond	length (Å)
C1-O2	1.437
O2-C3	1.326
C3=O4	1.204
C3-C5	1.527
C5-F6	1.380
C5-C7	1.536
C7-F8	1.378
C7-O9	1.370
O9-C10	1.448
C10-N11	1.413
N11-N12	1.422
C10-C13	1.539
C13-C14	1.539
C14-F15	1.351
C14-F16	1.322
C14-F17	1.334
C13-O18	1.404
O18-C19	1.439
C19-N20	1.433
N20-C21	1.453
C21-C22	1.534
C22-C5	1.531
C22-C13	1.568

angle	value (degrees)
C1-O2-C3	114.4
O2-C3-O4	125.2
O2-C3-C5	111.6
O4-C3-C5	123.1
C3-C5-F6	108.6
C3-C5-C7	109.6
C3-C5-C22	110.2
F6-C5-C7	109.1
F6-C5-C22	107.6
C7-C5-C22	111.8
C5-C7-F8	107.6
C5-C7-O9	112.6
F8-C7-O9	110.5
C7-O9-C10	115.1

COC(=O)[C@@]1(F)[C@H](F)O[C@H](NN)[C@@]2(C(F)(F)F)OCNC[C@@H]12

bond	length (Å)
C1-O2	1.437
O2-C3	1.327
C3=O4	1.204
C3-C5	1.530
C5-F6	1.386
C5-C7	1.541
C7-F8	1.387
C7-O9	1.365
O9-C10	1.446
C10-N11	1.418
N11-N12	1.424
C10-C13	1.547
C13-C14	1.536
C14-F15	1.332
C14-F16	1.351
C14-F17	1.325
C13-O18	1.411
O18-C19	1.438
C19-N20	1.433
N20-C21	1.451
C21-C22	1.534
C22-C5	1.529
C22-C13	1.563

angle	value (degrees)
C1-O2-C3	114.4
O2-C3-O4	125.1
O2-C3-C5	111.1
O4-C3-C5	123.7
C3-C5-F6	107.5
C3-C5-C7	109.6
C3-C5-C22	109.8
F6-C5-C7	110.0
F6-C5-C22	107.6
C7-C5-C22	112.1
C5-C7-F8	107.3
C5-C7-O9	114.2
F8-C7-O9	110.7
C7-O9-C10	116.5

COC(=O)[C@@]1(F)C[C@@H]2CC[C@H]2O1

bond	length (Å)
C1-O2	1.434
O2-C3	1.326
C3=O4	1.204
C3-C5	1.527
C5-F6	1.374
C5-C7	1.570
C7-C8	1.514
C8-C9	1.557
C9-C10	1.579
C10-C11	1.537
C11-O12	1.430
O12-C5	1.412
C11-C8	1.486

angle	value (degrees)
C1-O2-C3	114.3
O2-C3-O4	125.3
O2-C3-C5	112.2
O4-C3-C5	122.5
C3-C5-F6	109.3
C3-C5-C7	113.6
C3-C5-O12	105.7
F6-C5-C7	108.9
F6-C5-O12	109.0
C7-C5-O12	110.2
C5-C7-C8	98.3
C7-C8-C9	143.1
C7-C8-C11	100.5
C9-C8-C11	86.0

COC(=O)[C@@]1(F)C[C@H]2CC[C@H]2O1

bond	length (Å)
C1-O2	1.434
O2-C3	1.326
C3=O4	1.204
C3-C5	1.530
C5-F6	1.383
C5-C7	1.519
C7-C8	1.530
C8-C9	1.546
C9-C10	1.550
C10-C11	1.541
C11-O12	1.431
O12-C5	1.382
C11-C8	1.538

angle	value (degrees)
C1-O2-C3	114.2
O2-C3-O4	125.1
O2-C3-C5	112.3
O4-C3-C5	122.5
C3-C5-F6	109.2
C3-C5-C7	114.9
C3-C5-O12	106.9
F6-C5-C7	108.9
F6-C5-O12	109.3
C7-C5-O12	107.5
C5-C7-C8	102.5
C7-C8-C9	115.2
C7-C8-C11	101.5
C9-C8-C11	88.9